# Proton affinities, calculated (gas phase, 298.15 K, ±0.5 kcal/mol)

## O=[N+]([O-])N1CCC(C2CC2)C1

ion formed	atom	proton affinity (kcal/mol)
O=[N+]([O-])[NH+]1CCC(C2CC2)C1	N	198.7

## O=[N+]([O-])N1CCC(CO)C1

ion formed	atom	proton affinity (kcal/mol)
O=[N+]([O-])[NH+]1CCC(CO)C1	N	206.8

## O=[N+]([O-])N1CCC(Cl)C1

ion formed	atom	proton affinity (kcal/mol)
O=[N+]([O-])[NH+]1CCC(Cl)C1	N	194.0

## O=[N+]([O-])N1CCC(F)C1

ion formed	atom	proton affinity (kcal/mol)
O=[N+]([O-])[NH+]1CCC(F)C1	N	192.6